# Computed conformers of CC(C)[C@H]1CCC[C@H]2C[C@@H](OC(=O)C3CC3)CCC[C@H]2N1 (isolated molecules, atoms numbered as in the SMILES, hydrogens last, ±0.1 kcal/mol)

conformer: shape | ΔE (kcal/mol)
1: C1-C2-C4-C5 -62°; C9-C10-O11-C12 -83°; C10-O11-C12-O13 -1°; O11-C12-C14-C15 -145° | 0.00
2: C1-C2-C4-C5 165°; C9-C10-O11-C12 -82°; C10-O11-C12-O13 0°; O11-C12-C14-C15 148° | 0.05
3: C1-C2-C4-C5 -62°; C9-C10-O11-C12 -152°; C10-O11-C12-O13 0°; O11-C12-C14-C15 -144° | 0.17
4: C1-C2-C4-C5 -62°; C9-C10-O11-C12 -83°; C10-O11-C12-O13 -2°; O11-C12-C14-C15 -37° | 1.01
5: C1-C2-C4-C5 69°; C9-C10-O11-C12 -154°; C10-O11-C12-O13 1°; O11-C12-C14-C15 -148° | 2.86